# Heats of reaction (computed, isolated molecules, 298.15 K, ±3 kJ/mol)

reaction	type	heat of reaction (kJ/mol)
C=C(C)C=CC1CC1C=O + chlorine, ClCl → C=C(C)C=CC1C(Cl)C1C=O + hydrogen chloride, Cl	chlorination of a saturated carbon	-116
C=C(C)C=CC1CC1C=O + chlorine, ClCl → C=C(C=CC1CC1C=O)CCl + hydrogen chloride, Cl	chlorination of a saturated carbon	-116
CC(=N)OCCCl + hydrogen, [H][H] → CC(N)OCCCl	hydrogenation of the C=N bond	-50
CC(=N)OCCCl + methane, C → ethane, CC + N=COCCCl	exchange of groups with methane	37